Enthalpies of homolysis of C[Si](C)(C)C(O)Cc1ccc(N)cc1 (computed, gas phase, 298.15 K, from a machine-learned potential, ±0.6 kcal/mol)

| bond | radicals formed | enthalpy of homolysis (kcal/mol) |
| --- | --- | --- |
| C-C | C[Si](C)(C)[CH]O + [CH2]c1ccc(N)cc1 | 69.4 |
| C-Si | C[Si](C)C + Nc1ccc(C[CH]O)cc1 | 82.7 |
| C-H | C[Si](C)(C)C(O)[CH]c1ccc(N)cc1 + [H] (hydrogen atom) | 87.4 |
| C-H | C[Si](C)(C)[C](O)Cc1ccc(N)cc1 + [H] (hydrogen atom) | 89.1 |
| C-O | C[Si](C)(C)[CH]Cc1ccc(N)cc1 + [OH] (hydroxyl radical) | 90.0 |
| N-H | C[Si](C)(C)C(O)Cc1ccc([NH])cc1 + [H] (hydrogen atom) | 90.4 |
| C-Si | [CH3] (methyl radical) + C[Si](C)C(O)Cc1ccc(N)cc1 | 93.1 |
| O-H | C[Si](C)(C)C([O])Cc1ccc(N)cc1 + [H] (hydrogen atom) | 94.7 |
| C-H | [CH2][Si](C)(C)C(O)Cc1ccc(N)cc1 + [H] (hydrogen atom) | 101.3 |
| C-C | [CH2]C(O)[Si](C)(C)C + Nc1cc[c]cc1 | 102.4 |
| C-N | C[Si](C)(C)C(O)Cc1cc[c]cc1 + [NH2] (amino radical) | 104.1 |
| C-H | C[Si](C)(C)C(O)Cc1[c]cc(N)cc1 + [H] (hydrogen atom) | 112.5 |
| C-H | C[Si](C)(C)C(O)Cc1c[c]c(N)cc1 + [H] (hydrogen atom) | 113.1 |